## Computed enthalpies of homolysis (gas phase, 298.15 K, ±2 kJ/mol)

### COc1cc(C)c(O)[nH]1

bond: radicals formed, enthalpy of homolysis (kJ/mol)
- C-O: [CH3] (methyl radical) + Cc1cc([O])[nH]c1O, 170
- C-O: C[O] (methoxy radical) + Cc1c[c][nH]c1O, 445
- C-C: COc1c[c]c(O)[nH]1 + [CH3] (methyl radical), 457
- C-O: COc1cc(C)[c][nH]1 + [OH] (hydroxyl radical), 476
- C-H: [CH2]Oc1cc(C)c(O)[nH]1 + [H] (hydrogen atom), 410
- C-H: COc1[c]c(C)c(O)[nH]1 + [H] (hydrogen atom), 499
- C-H: [CH2]c1cc(OC)[nH]c1O + [H] (hydrogen atom), 365
- O-H: COc1cc(C)c([O])[nH]1 + [H] (hydrogen atom), 252
- N-H: COC1=CC(C)=C(O)[N]1 + [H] (hydrogen atom), 278

### COc1cc(C)c2cc(P(C)C)cnc2c1

- C-O: [CH3] (methyl radical) + Cc1cc([O])cc2ncc(P(C)C)cc12, 273
- C-O: C[O] (methoxy radical) + Cc1c[c]cc2ncc(P(C)C)cc12, 433
- C-C: COc1c[c]c2cc(P(C)C)cnc2c1 + [CH3] (methyl radical), 435
- C-P: COc1cc(C)c2c[c]cnc2c1 + C[P]C, 362
- C-P: COc1cc(C)c2cc([P]C)cnc2c1 + [CH3] (methyl radical), 294
- C-H: [CH2]Oc1cc(C)c2cc(P(C)C)cnc2c1 + [H] (hydrogen atom), 411
- C-H: COc1[c]c(C)c2cc(P(C)C)cnc2c1 + [H] (hydrogen atom), 480
- C-H: [CH2]c1cc(OC)cc2ncc(P(C)C)cc12 + [H] (hydrogen atom), 375
- C-H: COc1cc(C)c2[c]c(P(C)C)cnc2c1 + [H] (hydrogen atom), 462
- C-H: [CH2]P(C)c1cnc2cc(OC)cc(C)c2c1 + [H] (hydrogen atom), 406
- C-H: COc1cc(C)c2cc(P(C)C)[c]nc2c1 + [H] (hydrogen atom), 438
- C-H: COc1[c]c2ncc(P(C)C)cc2c(C)c1 + [H] (hydrogen atom), 483